Distorted molecules, calculated forces (eV/Å, ±0.009) and positions (Å). Atoms in the order of the SMILES, hydrogens last

# C=C[C@H](S)C[C@H](C=C)c1cccs1

Energy above the relaxed shape: 2.17 eV

C1: force (0.02, 0.02, -0.02); at (-0.06, -1.64, 3.45)
C2: force (-0.07, 0.01, -0.02); at (-0.29, -0.42, 2.97)
C3: force (0.13, 0.02, -0.29); at (0.22, 0.05, 1.64)
S4: force (0.02, 0.07, -0.08); at (1.35, 1.47, 1.86)
C5: force (-1.57, -1.81, 1.09); at (-0.93, 0.50, 0.73)
C6: force (6.98, 8.31, 0.75); at (-0.69, 0.64, -0.70)
C7: force (-2.49, -1.35, -0.94); at (-1.68, 1.31, -1.50)
C8: force (0.50, -0.02, 0.29); at (-1.87, 2.54, -1.96)
C9: force (-0.73, -2.26, -0.60); at (0.29, -0.21, -1.35)
C10: force (-0.01, 0.43, 0.17); at (1.59, -0.20, -1.76)
C11: force (-0.08, 0.08, 0.06); at (2.01, -1.43, -2.33)
C12: force (-0.19, -0.26, -0.02); at (1.02, -2.36, -2.34)
S13: force (0.45, -0.81, -0.44); at (-0.43, -1.75, -1.66)
H14: force (-0.01, 0.00, 0.00); at (0.52, -2.36, 2.89)
H15: force (0.00, 0.01, 0.00); at (-0.44, -1.94, 4.41)
H16: force (0.00, -0.01, -0.01); at (-0.86, 0.30, 3.54)
H17: force (0.00, -0.01, 0.01); at (0.77, -0.75, 1.15)
H18: force (-0.03, -0.03, 0.02); at (2.15, 0.88, 2.74)
H19: force (0.06, 0.05, -0.36); at (-1.45, 1.34, 1.19)
H20: force (-0.44, -0.39, 1.17); at (-1.64, -0.33, 0.67)
H21: force (-1.77, -2.30, -0.21); at (0.20, 1.75, -0.61)
H22: force (-0.89, 0.31, -0.63); at (-2.42, 0.54, -1.69)
H23: force (0.06, 0.00, 0.04); at (-1.14, 3.32, -1.79)
H24: force (0.03, -0.12, 0.03); at (-2.75, 2.80, -2.53)
H25: force (-0.01, 0.03, 0.01); at (2.22, 0.67, -1.64)
H26: force (-0.03, 0.04, 0.02); at (3.01, -1.61, -2.71)
H27: force (0.06, -0.01, -0.03); at (1.06, -3.37, -2.71)

# O=C(O)CCC(=O)/C=C(/O)C(F)(F)F

Energy above the relaxed shape: 1.84 eV

O1: force (-0.04, 0.04, 0.03); at (1.29, 0.38, 2.60)
C2: force (0.10, -0.09, -0.06); at (0.13, 0.31, 2.89)
O3: force (0.00, 0.02, 0.00); at (-0.32, -0.38, 3.96)
C4: force (0.00, -0.45, -0.21); at (-0.99, 0.98, 2.16)
C5: force (-0.01, 2.92, 0.69); at (-0.56, 1.41, 0.77)
C6: force (-2.87, -11.88, 3.92); at (-0.24, 0.44, -0.19)
O7: force (1.50, 6.24, -2.03); at (-0.56, -0.92, 0.24)
C8: force (1.21, 2.48, -2.18); at (0.29, 0.54, -1.44)
C9: force (0.03, -0.52, -0.24); at (0.58, -0.32, -2.42)
O10: force (-0.12, 0.08, 0.31); at (1.12, 0.14, -3.56)
C11: force (-0.17, -0.14, 0.21); at (0.34, -1.83, -2.38)
F12: force (0.10, 0.06, -0.08); at (-0.94, -2.14, -2.23)
F13: force (0.02, 0.04, -0.04); at (0.73, -2.36, -3.56)
F14: force (0.03, 0.05, -0.08); at (1.06, -2.43, -1.45)
H15: force (-0.02, 0.01, -0.02); at (0.47, -0.77, 4.38)
H16: force (0.04, 0.00, -0.03); at (-1.84, 0.30, 2.12)
H17: force (0.04, 0.06, -0.12); at (-1.30, 1.85, 2.75)
H18: force (-0.08, 0.42, 0.25); at (-1.33, 2.02, 0.29)
H19: force (-0.08, 0.56, 0.35); at (0.35, 2.01, 0.82)
H20: force (0.31, 0.15, -0.70); at (0.52, 1.58, -1.64)
H21: force (-0.01, -0.05, 0.02); at (1.26, -0.59, -4.17)